Molecules relaxed and distorted: computed positions (Å); atoms in the order of the SMILES, hydrogens last

# NNC(=S)N[N+](=O)[O-]

Relaxed:
Positions:
N1 -1.130 -1.950 -0.573
N2 -0.703 -0.696 -0.125
C3 0.549 -0.274 -0.282
S4 1.763 -1.125 -1.014
N5 0.877 0.993 0.208
N6 0.089 1.915 0.857
O7 0.656 2.941 1.169
O8 -1.084 1.641 1.064
H9 -0.513 -2.643 -0.159
H10 -0.945 -1.993 -1.571
H11 -1.383 -0.116 0.339
H12 1.825 1.308 0.085

7.158 eV higher:
Positions:
N1 -1.127 -1.922 -0.657
N2 -0.835 -0.896 -0.185
C3 0.547 -0.474 -0.250
S4 1.712 -1.302 -1.101
N5 0.779 1.077 0.295
N6 0.212 2.103 0.922
O7 0.692 2.871 1.330
O8 -1.089 1.650 0.907
H9 -0.371 -2.764 -0.211
H10 -1.164 -1.874 -1.638
H11 -1.449 -0.130 0.349
H12 1.826 1.175 0.141

# C=C/C=C(\[SiH3])C(=O)c1ccc(C(F)(F)F)cc1

Relaxed:
Positions:
C1 -3.801 1.613 -0.688
C2 -3.446 0.326 -0.581
C3 -2.114 -0.068 -0.164
C4 -1.668 -1.335 0.006
Si5 -2.659 -2.921 -0.168
C6 -0.317 -1.580 0.563
O7 -0.114 -2.621 1.172
C8 0.793 -0.589 0.404
C9 1.721 -0.474 1.440
C10 2.786 0.407 1.328
C11 2.939 1.157 0.165
C12 4.118 2.074 0.028
F13 5.196 1.425 -0.433
F14 4.464 2.617 1.200
F15 3.876 3.077 -0.822
C16 2.037 1.028 -0.884
C17 0.958 0.162 -0.759
H18 -4.794 1.899 -1.000
H19 -3.101 2.405 -0.460
H20 -4.161 -0.453 -0.811
H21 -1.440 0.758 0.050
H22 -1.826 -3.936 -0.832
H23 -3.111 -3.404 1.147
H24 -3.848 -2.663 -1.005
H25 1.594 -1.078 2.325
H26 3.494 0.514 2.137
H27 2.172 1.604 -1.787
H28 0.257 0.057 -1.574

5.959 eV higher:
Positions:
C1 -3.804 1.659 -0.699
C2 -3.413 0.218 -0.747
C3 -1.875 0.015 -0.234
C4 -1.748 -1.279 0.044
Si5 -2.828 -3.009 -0.121
C6 -0.295 -1.529 0.467
O7 -0.049 -2.512 1.247
C8 0.784 -0.549 0.433
C9 1.687 -0.455 1.419
C10 2.753 0.362 1.394
C11 2.952 1.219 0.229
C12 4.040 2.131 0.037
F13 5.280 1.416 -0.522
F14 4.549 2.631 1.237
F15 3.811 3.090 -0.842
C16 2.059 0.980 -0.814
C17 0.982 0.118 -0.748
H18 -4.721 1.807 -1.070
H19 -3.105 2.358 -0.456
H20 -4.109 -0.307 -0.830
H21 -1.276 0.913 -0.044
H22 -1.792 -3.789 -0.753
H23 -3.182 -3.429 1.218
H24 -3.945 -2.693 -1.039
H25 1.655 -1.215 2.367
H26 3.515 0.547 2.222
H27 2.236 1.613 -1.918
H28 0.170 0.158 -1.436

# C=C[C@@H](OC/C=C/c1ccncc1)c1cccs1

Relaxed:
Positions:
C1 1.883 1.681 -3.239
C2 1.149 2.359 -2.361
C3 0.450 1.715 -1.205
O4 0.903 2.390 -0.035
C5 0.399 1.837 1.174
C6 0.898 0.447 1.407
C7 0.083 -0.604 1.540
C8 0.496 -1.995 1.761
C9 1.803 -2.369 2.084
C10 2.100 -3.713 2.252
N11 1.207 -4.701 2.130
C12 -0.042 -4.338 1.831
C13 -0.440 -3.021 1.642
C14 -1.045 1.782 -1.337
C15 -1.915 0.740 -1.503
C16 -3.272 1.160 -1.600
C17 -3.400 2.515 -1.497
S18 -1.883 3.284 -1.287
H19 2.021 0.612 -3.145
H20 2.361 2.174 -4.072
H21 1.016 3.431 -2.455
H22 0.722 0.655 -1.165
H23 -0.695 1.849 1.179
H24 0.755 2.508 1.954
H25 1.976 0.324 1.437
H26 -0.987 -0.440 1.460
H27 2.581 -1.631 2.216
H28 3.109 -4.016 2.502
H29 -0.762 -5.141 1.740
H30 -1.470 -2.796 1.402
H31 -1.588 -0.289 -1.554
H32 -4.107 0.491 -1.733
H33 -4.302 3.101 -1.527

7.305 eV higher:
Positions:
C1 1.818 1.636 -3.238
C2 1.181 2.262 -2.443
C3 0.561 1.724 -1.123
O4 0.982 2.410 -0.025
C5 0.426 1.820 1.177
C6 0.892 0.380 1.354
C7 0.021 -0.759 1.663
C8 0.522 -1.984 1.828
C9 1.817 -2.372 1.948
C10 2.208 -3.686 2.208
N11 1.281 -4.832 2.190
C12 -0.011 -4.296 1.784
C13 -0.536 -2.988 1.602
C14 -1.050 1.723 -1.353
C15 -1.860 0.807 -1.546
C16 -3.198 1.142 -1.610
C17 -3.371 2.592 -1.547
S18 -1.828 3.192 -1.106
H19 2.100 0.504 -3.198
H20 2.335 2.180 -4.129
H21 1.000 3.463 -2.362
H22 0.747 0.692 -1.234
H23 -0.595 1.836 1.222
H24 0.779 2.461 1.995
H25 1.979 0.304 1.481
H26 -1.013 -0.334 1.511
H27 2.503 -1.676 2.266
H28 3.094 -4.020 2.523
H29 -0.734 -5.204 1.724
H30 -1.381 -2.727 1.530
H31 -1.502 -0.287 -1.596
H32 -3.983 0.548 -1.804
H33 -4.213 2.982 -1.488